Vibrations (computed, isolated molecules, harmonic)

CC(=O)N[C@@](O)(C#N)C[S@@](C)=O, C6H10N2O3S:

Harmonic vibrations (cm^-1): 40, 45, 85, 103, 121, 133, 180, 200, 245, 251, 282, 299, 347, 370, 392, 447, 475, 559, 586, 608, 655, 661, 694, 724, 756, 782, 877, 952, 978, 980, 1026, 1061, 1066, 1081, 1116, 1151, 1272, 1298, 1319, 1346, 1410, 1420, 1443, 1449, 1478, 1482, 1498, 1584, 1724, 2280, 3054, 3062, 3073, 3137, 3147, 3157, 3160, 3168, 3412, 3628
Zero-point energy: 439 kJ/mol
Entropy at 298.15 K (vibrations below 60 cm^-1 counted as 60): 480.3 J/(mol K)
Rotational constants (GHz): 1.133, 0.647, 0.540

CC(=O)N[C@@](O)(C#N)C[S@](C)=O, C6H10N2O3S:

Harmonic vibrations (cm^-1): 33, 44, 78, 91, 100, 113, 196, 202, 212, 223, 259, 306, 359, 379, 390, 419, 474, 561, 586, 600, 662, 672, 700, 710, 754, 795, 887, 956, 974, 982, 1023, 1052, 1065, 1092, 1120, 1148, 1258, 1278, 1312, 1340, 1410, 1430, 1438, 1455, 1475, 1481, 1498, 1575, 1727, 2279, 3047, 3063, 3064, 3142, 3146, 3156, 3159, 3163, 3481, 3604
Zero-point energy: 438 kJ/mol
Entropy at 298.15 K (vibrations below 60 cm^-1 counted as 60): 486.9 J/(mol K)
Rotational constants (GHz): 1.276, 0.566, 0.487

CC(=O)N[C@@](O)(C#N)C[N+](=O)[O-], C5H7N3O4:

Harmonic vibrations (cm^-1): 19, 36, 77, 83, 94, 124, 191, 207, 251, 323, 354, 387, 466, 478, 542, 568, 587, 599, 641, 689, 710, 784, 801, 927, 957, 995, 1031, 1064, 1114, 1140, 1177, 1271, 1284, 1355, 1401, 1410, 1431, 1472, 1479, 1496, 1543, 1624, 1735, 2283, 3063, 3118, 3145, 3163, 3204, 3588, 3598
Zero-point energy: 359 kJ/mol
Entropy at 298.15 K (vibrations below 60 cm^-1 counted as 60): 462.6 J/(mol K)
Rotational constants (GHz): 1.491, 0.673, 0.593

CC(=O)N[C@@](O)(C#N)Cc1ccc(C#N)cc1, C12H11N3O2:

Harmonic vibrations (cm^-1): 22, 33, 43, 65, 85, 93, 111, 134, 180, 182, 216, 261, 311, 333, 381, 383, 411, 444, 449, 472, 495, 547, 556, 570, 595, 638, 654, 665, 676, 727, 765, 796, 843, 862, 871, 910, 978, 987, 998, 1023, 1041, 1062, 1071, 1106, 1135, 1164, 1202, 1220, 1239, 1260, 1283, 1321, 1349, 1356, 1408, 1424, 1445, 1479, 1488, 1495, 1539, 1549, 1610, 1662, 1740, 2280, 2283, 3062, 3075, 3133, 3146, 3157, 3176, 3198, 3210, 3214, 3617, 3646
Zero-point energy: 560 kJ/mol
Entropy at 298.15 K (vibrations below 60 cm^-1 counted as 60): 540.9 J/(mol K)
Rotational constants (GHz): 0.877, 0.259, 0.238

CC(=O)NC[C@@](O)(C#N)C(=O)O, C6H8N2O4:

Harmonic vibrations (cm^-1): 34, 58, 61, 76, 134, 161, 162, 212, 262, 315, 356, 407, 444, 453, 478, 480, 603, 625, 639, 712, 723, 736, 760, 766, 864, 984, 1001, 1041, 1066, 1132, 1142, 1192, 1236, 1306, 1336, 1391, 1414, 1416, 1473, 1478, 1491, 1498, 1571, 1715, 1853, 2289, 3062, 3069, 3141, 3151, 3169, 3383, 3639, 3662
Zero-point energy: 394 kJ/mol
Entropy at 298.15 K (vibrations below 60 cm^-1 counted as 60): 463.9 J/(mol K)
Rotational constants (GHz): 1.711, 0.604, 0.554